**Calculated conformers of C[C@H](C1CC1)[C@H]1C[C@H]2CCN[C@@H]2O1 (gas phase, atoms numbered as in the SMILES, hydrogens last, ±0.004 eV)**

conformer: shape, ΔE (eV)
- 1: C1-C2-C3-C4 76°; C1-C2-C6-C7 -177°, 0.000
- 2: C1-C2-C3-C4 81°; C1-C2-C6-C7 -66°, 0.004
- 3: C1-C2-C3-C4 85°; C1-C2-C6-C7 65°, 0.006
- 4: C1-C2-C3-C4 -50°; C1-C2-C6-C7 -178°, 0.045
- 5: C1-C2-C3-C4 -28°; C1-C2-C6-C7 64°, 0.055